## Computed acidities (gas phase, 298.15 K, machine-learned potential, ±2 kJ/mol)

### C=CCOC(=O)CN(C)C

{"ion_formed": "C=CCOC(=O)[CH-]N(C)C", "atom": "C", "deprotonation_enthalpy_kj_per_mol": 1537.9}

### C=CCOC(=O)COC

{"ion_formed": "C=CCOC(=O)[CH-]OC", "atom": "C", "deprotonation_enthalpy_kj_per_mol": 1543.1}

### C=CCOC(=O)COc1ccccc1

{"ion_formed": "C=CCOC(=O)[CH-]Oc1ccccc1", "atom": "C", "deprotonation_enthalpy_kj_per_mol": 1512.9}

### C=CCOC(=O)C[SiH3]

{"ion_formed": "C=CCOC(=O)[CH-][SiH3]", "atom": "C", "deprotonation_enthalpy_kj_per_mol": 1483.3}

### C=CCOC(=O)Cc1ccc(C(F)(F)F)cc1

{"ion_formed": "C=CCOC(=O)[CH-]c1ccc(C(F)(F)F)cc1", "atom": "C", "deprotonation_enthalpy_kj_per_mol": 1429.0}

### C=CCOC(=O)Cc1ccc(C)cc1

{"ion_formed": "C=CCOC(=O)[CH-]c1ccc(C)cc1", "atom": "C", "deprotonation_enthalpy_kj_per_mol": 1476.9}